Bonds broken and formed, calculated (isolated molecules, 298.15 K, bond dissociation enthalpies in kJ/mol, ±2 kJ/mol)

CS(=O)(=O)c1cc(CF)no1 + CCl → C + O=S(=O)(CCl)c1cc(CF)no1
Broken: H-C in CS(=O)(=O)c1cc(CF)no1 438, C-Cl in CCl 350
Formed: H-C in C 438, C-Cl in O=S(=O)(CCl)c1cc(CF)no1 341
ΔH = 788 - 779 = 9 kJ/mol